# Reaction enthalpies from bond strengths (computed, isolated molecules, 298.15 K, bond dissociation enthalpies in kJ/mol, ±1.9 kJ/mol)

N#CC1CNCSC1 + [H][H] -> C#N + C1CNCSC1; broken C-C in N#CC1CNCSC1 497, H-H in [H][H] 435; formed C-H in C#N 528, C-H in C1CNCSC1 413; ΔH 932 - 941 = -9 kJ/mol